**Computed conformers (isolated molecules, atoms numbered as in the SMILES, hydrogens last, ±0.4 kJ/mol)**

N[C@@H](CO)[C@H]1CCCC[C@@H]1C(=O)[C@@H](C=O)C(=O)O

conformer	shape	energy above the lowest (kJ/mol)
1	H19-N1-C2-C3 -78°; N1-C2-C3-O4 -55°; C2-C3-O4-H24 40°; N1-C2-C5-C6 -56°; C9-C10-C11-O12 -86°; C2 on C5 equatorial; C11 on C10 equatorial; hydrogen bond N1-H···O15 2.28 Å; hydrogen bond O4-H···N1 2.18 Å	0.0
2	H19-N1-C2-C3 71°; N1-C2-C3-O4 53°; C2-C3-O4-H24 -49°; N1-C2-C5-C6 176°; C9-C10-C11-O12 -70°; C2 on C5 equatorial; C11 on C10 equatorial; hydrogen bond O4-H···N1 2.27 Å	1.1
3	H19-N1-C2-C3 -57°; N1-C2-C3-O4 51°; C2-C3-O4-H24 -173°; N1-C2-C5-C6 -96°; C9-C10-C11-O12 -80°; C2 on C5 equatorial; C11 on C10 equatorial; hydrogen bond O18-H···O12 1.68 Å	3.4
4	H19-N1-C2-C3 167°; N1-C2-C3-O4 63°; C2-C3-O4-H24 -41°; N1-C2-C5-C6 174°; C9-C10-C11-O12 113°; C2 on C5 equatorial; C11 on C10 equatorial	7.6
5	H19-N1-C2-C3 179°; N1-C2-C3-O4 -164°; C2-C3-O4-H24 174°; N1-C2-C5-C6 174°; C9-C10-C11-O12 -54°; C2 on C5 equatorial; C11 on C10 equatorial	8.6

N[C@@H](CO)[C@H]1CCCC[C@@H]1C(=O)[C@H](C=O)C(=O)O

conformer	shape	energy above the lowest (kJ/mol)
1	H19-N1-C2-C3 -80°; N1-C2-C3-O4 -57°; C2-C3-O4-H24 42°; N1-C2-C5-C6 -67°; C9-C10-C11-O12 124°; C2 on C5 equatorial; C11 on C10 equatorial; hydrogen bond O4-H···N1 2.21 Å	0.0
2	H19-N1-C2-C3 -57°; N1-C2-C3-O4 177°; C2-C3-O4-H24 169°; N1-C2-C5-C6 -68°; C9-C10-C11-O12 -48°; C2 on C5 equatorial; C11 on C10 equatorial	0.2
3	H19-N1-C2-C3 64°; N1-C2-C3-O4 -173°; C2-C3-O4-H24 -84°; N1-C2-C5-C6 -46°; C9-C10-C11-O12 129°; C2 on C5 equatorial; C11 on C10 equatorial; hydrogen bond O18-H···O4 1.92 Å	5.3
4	H19-N1-C2-C3 52°; N1-C2-C3-O4 71°; C2-C3-O4-H24 -45°; N1-C2-C5-C6 179°; C9-C10-C11-O12 131°; C2 on C5 equatorial; C11 on C10 equatorial; hydrogen bond N1-H···O15 2.21 Å; hydrogen bond O4-H···O12 2.04 Å; hydrogen bond O18-H···O12 1.64 Å	7.8
5	H19-N1-C2-C3 -51°; N1-C2-C3-O4 176°; C2-C3-O4-H24 162°; N1-C2-C5-C6 -62°; C9-C10-C11-O12 105°; C2 on C5 equatorial; C11 on C10 equatorial; hydrogen bond O18-H···O12 1.81 Å	8.3

O=S(=O)(Nc1nnco1)c1cnc2ccncc2c1

conformer	shape	energy above the lowest (kJ/mol)
1	O1-S2-N4-C5 -52°; S2-N4-C5-N6 -3°; O1-S2-C10-C11 -157°	0.0
2	O1-S2-N4-C5 175°; S2-N4-C5-N6 0°; O1-S2-C10-C11 -22°	0.0
3	O1-S2-N4-C5 -168°; S2-N4-C5-N6 134°; O1-S2-C10-C11 -161°	4.5
4	O1-S2-N4-C5 -172°; S2-N4-C5-N6 -23°; O1-S2-C10-C11 163°	4.6